## Enthalpies of isomers, computed (gas phase, 298.15 K)

### C11H11ClO2 (±1 kJ/mol)

{"isomer": "C=C(CO/C=C\\O)c1ccc(Cl)cc1", "relative_enthalpy_kj_per_mol": 0.0}
{"isomer": "C=C(CO/C=C/O)c1ccc(Cl)cc1", "relative_enthalpy_kj_per_mol": 23.1}

### C10H17NO2 (±1 kJ/mol)

{"isomer": "C=C[C@@H](CC(C)=O)OC/C=C/CN", "relative_enthalpy_kj_per_mol": 0.0}
{"isomer": "C=C[C@@H](CC(C)=O)OC/C=C\\CN", "relative_enthalpy_kj_per_mol": 1.1}

### C8H12N2O2S (±2 kJ/mol)

{"isomer": "CC(C)c1ncc(S(C)(=O)=O)cn1", "relative_enthalpy_kj_per_mol": 0.0}
{"isomer": "CN(C)c1ccc(S(C)(=O)=O)cn1", "relative_enthalpy_kj_per_mol": 19.6}
{"isomer": "CC(C)c1cnc(S(C)(=O)=O)cn1", "relative_enthalpy_kj_per_mol": 20.6}
{"isomer": "CN(C)c1cc(S(C)(=O)=O)ccn1", "relative_enthalpy_kj_per_mol": 26.8}
{"isomer": "CN(C)c1ccnc(S(C)(=O)=O)c1", "relative_enthalpy_kj_per_mol": 36.3}
{"isomer": "CN(C)c1ccc(S(C)(=O)=O)nc1", "relative_enthalpy_kj_per_mol": 50.8}

### C7H13NO (±0.8 kJ/mol)

{"isomer": "OCC/N=C/C1CCC1", "relative_enthalpy_kj_per_mol": 0.0}
{"isomer": "OCC/N=C\\C1CCC1", "relative_enthalpy_kj_per_mol": 11.3}

### C4H10N2OSi (±0.8 kJ/mol)

{"isomer": "CC(=O)N[C@@H]1N[C@H]1[SiH3]", "relative_enthalpy_kj_per_mol": 0.0}
{"isomer": "CC(=O)N[C@@H]1N[C@@H]1[SiH3]", "relative_enthalpy_kj_per_mol": 0.7}

### C8H9N3O4 (±1 kJ/mol)

{"isomer": "CC(=O)[C@@H]1c2nonc2[C@@H](O)[C@H]1/C=N/O", "relative_enthalpy_kj_per_mol": 0.0}
{"isomer": "CC(=O)[C@@H]1c2nonc2[C@@H](O)[C@@H]1/C=N\\O", "relative_enthalpy_kj_per_mol": 4.6}
{"isomer": "CC(=O)[C@@H]1c2nonc2[C@@H](O)[C@H]1/C=N\\O", "relative_enthalpy_kj_per_mol": 4.8}
{"isomer": "CC(=O)[C@@H]1c2nonc2[C@@H](O)[C@@H]1/C=N/O", "relative_enthalpy_kj_per_mol": 7.2}

### C5H6N2 (±1.4 kJ/mol)

{"isomer": "N#C[C@@H]1C=C(N)C1", "relative_enthalpy_kj_per_mol": 0.0}
{"isomer": "N#CC1=C[C@@H](N)C1", "relative_enthalpy_kj_per_mol": 26.7}
{"isomer": "C=C[C@@H]1CN1C#N", "relative_enthalpy_kj_per_mol": 83.7}
{"isomer": "N#CC[C@@H]1C=C1N", "relative_enthalpy_kj_per_mol": 97.8}
{"isomer": "C#C[C@@H]1CCN=N1", "relative_enthalpy_kj_per_mol": 151.7}

### C16H12O (±3 kJ/mol)

{"isomer": "c1ccc(Oc2cccc3ccccc23)cc1 (1-phenoxynaphthalene)", "relative_enthalpy_kj_per_mol": 0.0}
{"isomer": "c1ccc(-c2ccc(-c3ccccc3)o2)cc1", "relative_enthalpy_kj_per_mol": 17.6}
{"isomer": "C=Cc1cc2ccc(-c3ccccc3)cc2o1", "relative_enthalpy_kj_per_mol": 42.5}
{"isomer": "C#Cc1cccc(C(=O)Cc2ccccc2)c1", "relative_enthalpy_kj_per_mol": 152.9}
{"isomer": "C#CCC(=O)c1cccc(-c2ccccc2)c1", "relative_enthalpy_kj_per_mol": 154.5}
{"isomer": "C#Cc1cc(C=O)cc(Cc2ccccc2)c1", "relative_enthalpy_kj_per_mol": 164.4}